Calculated bond strengths (isolated molecules, 298.15 K, ±0.4 kcal/mol):

C=CCCl:

| bond | radicals formed | bond dissociation enthalpy (kcal/mol) |
| --- | --- | --- |
| C-Cl | [CH2]C=C + [Cl] | 69.4 |
| C-H | C=C[CH]Cl + [H] | 83.9 |
| C-C | [CH]=C + [CH2]Cl | 98.7 |
| C-H | C=[C]CCl + [H] | 107.8 |
| C-H | [CH]=CCCl + [H] | 111.6 |

C=CCN:

| bond | radicals formed | bond dissociation enthalpy (kcal/mol) |
| --- | --- | --- |
| C-N | [CH2]C=C + [NH2] | 71.0 |
| C-H | C=C[CH]N + [H] | 77.4 |
| C-C | [CH]=C + [CH2]N | 93.2 |
| N-H | C=CC[NH] + [H] | 100.4 |
| C-H | C=[C]CN + [H] | 107.7 |
| C-H | [CH]=CCN + [H] | 111.3 |

C=CCO:

| bond | radicals formed | bond dissociation enthalpy (kcal/mol) |
| --- | --- | --- |
| C-O | [CH2]C=C + [OH] | 79.2 |
| C-H | C=C[CH]O + [H] | 79.6 |
| C-C | [CH]=C + [CH2]O | 97.1 |
| O-H | C=CC[O] + [H] | 105.6 |
| C-H | C=[C]CO + [H] | 108.9 |
| C-H | [CH]=CCO + [H] | 111.2 |